# Calculated bond lengths and angles (isolated molecules, atoms numbered as in the SMILES, hydrogens last)

## COCN(C)N=O

| bond | length (Å) |
| --- | --- |
| C1-O2 | 1.418 |
| O2-C3 | 1.398 |
| C3-N4 | 1.440 |
| N4-C5 | 1.448 |
| N4-N6 | 1.331 |
| N6=O7 | 1.222 |

| angle | value (degrees) |
| --- | --- |
| C1-O2-C3 | 112.6 |
| O2-C3-N4 | 112.9 |
| C3-N4-C5 | 122.3 |
| C3-N4-N6 | 116.4 |
| C5-N4-N6 | 120.5 |
| N4-N6-O7 | 114.3 |

## COC(Cc1ccncc1)OC

| bond | length (Å) |
| --- | --- |
| C1-O2 | 1.418 |
| O2-C3 | 1.404 |
| C3-C4 | 1.525 |
| C4-C5 | 1.501 |
| C5:C6 | 1.393 |
| C6:C7 | 1.388 |
| C7:N8 | 1.337 |
| N8:C9 | 1.334 |
| C9:C10 | 1.390 |
| C3-O11 | 1.398 |
| O11-C12 | 1.418 |
| C10:C5 | 1.391 |

| angle | value (degrees) |
| --- | --- |
| C1-O2-C3 | 114.5 |
| O2-C3-C4 | 113.4 |
| O2-C3-O11 | 112.2 |
| C4-C3-O11 | 106.9 |
| C3-C4-C5 | 111.6 |
| C4-C5-C6 | 121.7 |
| C4-C5-C10 | 121.1 |
| C6-C5-C10 | 117.1 |
| C5-C6-C7 | 119.2 |
| C6-C7-N8 | 124.0 |
| C7-N8-C9 | 116.5 |
| N8-C9-C10 | 123.8 |
| C9-C10-C5 | 119.4 |
| C3-O11-C12 | 112.8 |

## CC(=O)OCNS(=O)(=O)CBr

| bond | length (Å) |
| --- | --- |
| C1-C2 | 1.495 |
| C2=O3 | 1.207 |
| C2-O4 | 1.348 |
| O4-C5 | 1.433 |
| C5-N6 | 1.432 |
| N6-S7 | 1.625 |
| S7=O8 | 1.423 |
| S7=O9 | 1.426 |
| S7-C10 | 1.780 |
| C10-Br11 | 1.920 |

| angle | value (degrees) |
| --- | --- |
| C1-C2-O3 | 125.8 |
| C1-C2-O4 | 111.5 |
| O3-C2-O4 | 122.7 |
| C2-O4-C5 | 114.2 |
| O4-C5-N6 | 113.3 |
| C5-N6-S7 | 121.9 |
| N6-S7-O8 | 108.6 |
| N6-S7-O9 | 107.8 |
| N6-S7-C10 | 103.9 |
| O8-S7-O9 | 122.6 |
| O8-S7-C10 | 108.0 |
| O9-S7-C10 | 104.4 |
| S7-C10-Br11 | 112.8 |

## C=C[C@@H](NC1CCCCCCC1)n1cncn1

| bond | length (Å) |
| --- | --- |
| C1=C2 | 1.330 |
| C2-C3 | 1.503 |
| C3-N4 | 1.436 |
| N4-C5 | 1.467 |
| C5-C6 | 1.531 |
| C6-C7 | 1.536 |
| C7-C8 | 1.529 |
| C8-C9 | 1.529 |
| C9-C10 | 1.536 |
| C10-C11 | 1.530 |
| C11-C12 | 1.525 |
| C3-N13 | 1.469 |
| N13:C14 | 1.342 |
| C14:N15 | 1.321 |
| N15:C16 | 1.358 |
| C16:N17 | 1.323 |
| C12-C5 | 1.525 |
| N17:N13 | 1.351 |

| angle | value (degrees) |
| --- | --- |
| C1-C2-C3 | 125.5 |
| C2-C3-N4 | 109.7 |
| C2-C3-N13 | 111.8 |
| N4-C3-N13 | 112.8 |
| C3-N4-C5 | 116.0 |
| N4-C5-C6 | 110.2 |
| N4-C5-C12 | 108.0 |
| C6-C5-C12 | 115.9 |
| C5-C6-C7 | 114.8 |
| C6-C7-C8 | 115.5 |
| C7-C8-C9 | 118.4 |
| C8-C9-C10 | 115.3 |
| C9-C10-C11 | 115.0 |
| C10-C11-C12 | 116.7 |

## O=[N+]([O-])/C=C/[C@@H]1C[C@@H]1c1ccco1

| bond | length (Å) |
| --- | --- |
| O1=N2 | 1.222 |
| N2-O3 | 1.226 |
| N2-C4 | 1.452 |
| C4=C5 | 1.330 |
| C5-C6 | 1.462 |
| C6-C7 | 1.513 |
| C7-C8 | 1.491 |
| C8-C9 | 1.466 |
| C9:C10 | 1.358 |
| C10:C11 | 1.433 |
| C11:C12 | 1.353 |
| C12:O13 | 1.360 |
| C8-C6 | 1.527 |
| O13:C9 | 1.364 |

| angle | value (degrees) |
| --- | --- |
| O1-N2-O3 | 124.9 |
| O1-N2-C4 | 119.3 |
| O3-N2-C4 | 115.7 |
| N2-C4-C5 | 120.5 |
| C4-C5-C6 | 123.1 |
| C5-C6-C7 | 118.6 |
| C5-C6-C8 | 119.3 |
| C7-C6-C8 | 58.7 |
| C6-C7-C8 | 61.1 |
| C7-C8-C9 | 119.4 |
| C7-C8-C6 | 60.1 |
| C9-C8-C6 | 120.0 |
| C8-C9-C10 | 133.7 |
| C8-C9-O13 | 116.2 |

## O=[N+]([O-])/C=C\[C@@H]1C[C@H]1c1ccco1

| bond | length (Å) |
| --- | --- |
| O1=N2 | 1.226 |
| N2-O3 | 1.224 |
| N2-C4 | 1.449 |
| C4=C5 | 1.336 |
| C5-C6 | 1.460 |
| C6-C7 | 1.511 |
| C7-C8 | 1.493 |
| C8-C9 | 1.463 |
| C9:C10 | 1.357 |
| C10:C11 | 1.433 |
| C11:C12 | 1.353 |
| C12:O13 | 1.364 |
| C8-C6 | 1.529 |
| O13:C9 | 1.361 |

| angle | value (degrees) |
| --- | --- |
| O1-N2-O3 | 124.6 |
| O1-N2-C4 | 115.5 |
| O3-N2-C4 | 119.9 |
| N2-C4-C5 | 125.3 |
| C4-C5-C6 | 131.2 |
| C5-C6-C7 | 117.7 |
| C5-C6-C8 | 116.3 |
| C7-C6-C8 | 58.8 |
| C6-C7-C8 | 61.2 |
| C7-C8-C9 | 121.0 |
| C7-C8-C6 | 60.0 |
| C9-C8-C6 | 118.6 |
| C8-C9-C10 | 132.8 |
| C8-C9-O13 | 117.0 |